Calculated positions (nm), relaxed molecules. Atoms in the order of the SMILES, hydrogens last

C=C(/C=C/c1ccncc1)C(F)(F)F

Double bonds: C1=C2, C3=C4
Aromatic bonds: C5:C6, C5:C10, C6:C7, C7:N8, N8:C9, C9:C10

atom x y z
C1 -0.1480 0.2646 0.1938
C2 -0.0925 0.1434 0.1817
C3 -0.0481 0.0917 0.0528
C4 0.0080 -0.0282 0.0299
C5 0.0511 -0.0772 -0.1011
C6 0.0978 -0.2081 -0.1128
C7 0.1383 -0.2557 -0.2369
N8 0.1358 -0.1831 -0.3487
C9 0.0913 -0.0575 -0.3370
C10 0.0486 -0.0007 -0.2181
C11 -0.0750 0.0579 0.3043
F12 0.0539 0.0275 0.3250
F13 -0.1194 0.1175 0.4149
F14 -0.1411 -0.0582 0.2931
H15 -0.1807 0.3028 0.2891
H16 -0.1609 0.3271 0.1066
H17 -0.0643 0.1598 -0.0298
H18 0.0234 -0.0970 0.1120
H19 0.1024 -0.2723 -0.0259
H20 0.1744 -0.3573 -0.2468
H21 0.0901 0.0008 -0.4283
H22 0.0149 0.1019 -0.2178

C[Si](C)(C)[C@@H]1C(=O)OC[C@@H]1[N+](=O)[O-]

Double bonds: C6=O7, N11=O12

atom x y z
C1 0.0155 -0.0999 -0.2154
Si2 -0.0449 -0.0911 -0.0394
C3 -0.2050 0.0031 -0.0250
C4 -0.0619 -0.2627 0.0297
C5 0.0889 -0.0058 0.0707
C6 0.0332 0.0062 0.2106
O7 0.0117 -0.0813 0.2892
O8 0.0051 0.1363 0.2389
C9 0.0364 0.2203 0.1275
C10 0.1328 0.1378 0.0431
N11 0.1289 0.1746 -0.1022
O12 0.0261 0.2220 -0.1481
O13 0.2298 0.1504 -0.1663
H14 0.0198 -0.0031 -0.2649
H15 0.1144 -0.1457 -0.2209
H16 -0.0530 -0.1631 -0.2722
H17 -0.2335 0.0170 0.0795
H18 -0.2851 -0.0530 -0.0735
H19 -0.1987 0.1007 -0.0729
H20 0.0324 -0.3172 0.0238
H21 -0.0928 -0.2607 0.1341
H22 -0.1361 -0.3184 -0.0276
H23 0.1732 -0.0746 0.0726
H24 0.0808 0.3117 0.1657
H25 -0.0541 0.2430 0.0719
H26 0.2365 0.1535 0.0714

COC/C=C\[N+](=O)[O-]

Double bonds: C4=C5, N6=O7

atom x y z
C1 -0.2228 0.1152 -0.1033
O2 -0.0962 0.0589 -0.1295
C3 -0.0321 0.0198 -0.0103
C4 0.0992 -0.0392 -0.0498
C5 0.1929 -0.0946 0.0266
N6 0.1801 -0.1068 0.1703
O7 0.0817 -0.0582 0.2247
O8 0.2703 -0.1659 0.2282
H9 -0.2142 0.2034 -0.0391
H10 -0.2655 0.1443 -0.1987
H11 -0.2888 0.0428 -0.0547
H12 -0.0174 0.1053 0.0565
H13 -0.0923 -0.0531 0.0448
H14 0.1196 -0.0361 -0.1561
H15 0.2853 -0.1362 -0.0096

COCC=C=CC=O

Double bonds: C4=C5, C5=C6, C7=O8

atom x y z
C1 -0.1413 0.1783 0.0331
O2 -0.1386 0.1109 0.1572
C3 -0.0249 0.0290 0.1716
C4 -0.0323 -0.0938 0.0843
C5 0.0588 -0.1245 -0.0038
C6 0.1501 -0.1506 -0.0949
C7 0.1349 -0.0983 -0.2317
O8 0.2153 -0.1180 -0.3199
H9 -0.0510 0.2386 0.0197
H10 -0.2281 0.2434 0.0343
H11 -0.1497 0.1084 -0.0505
H12 -0.0228 -0.0009 0.2763
H13 0.0664 0.0849 0.1491
H14 -0.1184 -0.1585 0.0971
H15 0.2378 -0.2101 -0.0731
H16 0.0438 -0.0385 -0.2490